Geometry of CC(=O)N[C@@H]1CCC=C[C@H]1Oc1ccccc1, C14H17NO2, calculated (gas phase, Å, at the energy minimum):

34
C14H17NO2
H -1.758 1.174 -2.280
N -0.022 -0.901 -1.946
H -1.106 2.119 -0.944
H -0.180 2.546 3.091
H -1.167 1.648 5.182
H -0.260 -1.388 1.376
H -1.680 -0.775 5.367
H 2.829 1.317 -0.381
C -0.854 1.385 -1.710
C 1.584 1.933 -1.953
O -0.313 -2.619 -0.508
C -0.982 -1.209 3.384
H 0.731 -2.652 -3.626
C -0.144 0.647 2.115
H -1.184 -0.274 -0.370
C 0.489 -3.156 -2.693
C 0.237 1.955 -2.613
H 0.288 1.410 -3.563
O 0.402 1.263 1.020
C -0.964 0.984 4.353
H 2.380 2.491 -2.431
H 1.255 -0.466 0.272
H -0.013 2.980 -2.892
C 0.811 0.465 -0.090
C 1.843 1.270 -0.824
C -0.414 1.495 3.189
H -1.207 -2.265 3.446
H -0.291 -3.892 -2.872
C -0.385 0.130 -0.990
H 0.370 -0.623 -2.828
C -1.250 -0.376 4.459
C -0.430 -0.713 2.202
C 0.019 -2.216 -1.612
H 1.367 -3.685 -2.331

Rotational constants (GHz): 0.708, 0.334, 0.250